## Calculated bond strengths of OC(c1nccc2nnccc12)C1CCc2n[nH]nc21 (isolated molecules, 298.15 K, ±0.7 kcal/mol)

bond: radicals formed; bond dissociation enthalpy (kcal/mol)
C-H: OC(c1nc[c]c2nnccc12)C1CCc2n[nH]nc21 + hydrogen atom ([H]); 116.4
C-H: OC(c1nccc2nnc[c]c12)C1CCc2n[nH]nc21 + hydrogen atom ([H]); 111.2
C-H: OC(c1nccc2nn[c]cc12)C1CCc2n[nH]nc21 + hydrogen atom ([H]); 110.9
O-H: [O]C(c1nccc2nnccc12)C1CCc2n[nH]nc21 + hydrogen atom ([H]); 110.2
C-H: OC(c1n[c]cc2nnccc12)C1CCc2n[nH]nc21 + hydrogen atom ([H]); 110.1
N-H: OC(c1nccc2nnccc12)C1CCC2=N[N]N=C21 + hydrogen atom ([H]); 105.8
C-H: OC(c1nccc2nnccc12)C1[CH]Cc2n[nH]nc21 + hydrogen atom ([H]); 99.8
C-C: O[CH]C1CCc2n[nH]nc21 + [c]1nccc2nnccc12; 97.6
C-H: OC(c1nccc2nnccc12)C1C[CH]c2n[nH]nc21 + hydrogen atom ([H]); 90.4
C-H: OC([C]1CCc2n[nH]nc21)c1nccc2nnccc12 + hydrogen atom ([H]); 88.2
C-O: hydroxyl radical ([OH]) + [CH](c1nccc2nnccc12)C1CCc2n[nH]nc21; 85.5
C-H: O[C](c1nccc2nnccc12)C1CCc2n[nH]nc21 + hydrogen atom ([H]); 79.8
C-C: O[CH]c1nccc2nnccc12 + [CH]1CCc2n[nH]nc21; 60.3